Enthalpies of isomers, calculated (isolated molecules, 298.15 K, ±1.1 kJ/mol)

C14H16N2

isomer: ΔH relative to the lowest isomer listed (kJ/mol)
- N#CC[C@@H]1CCC=C[C@H]1c1ccc(N)cc1: 0.0
- N#CC[C@@H]1CCC=C[C@@H]1c1ccc(N)cc1: 3.5

C10H17N2O2P

- CC(=O)N[C@@]1([P@](C)CC#N)CCC[C@@H]1O: 0.0
- CC(=O)N[C@@]1([P@@](C)CC#N)CCC[C@H]1O: 3.0
- CC(=O)N[C@@]1([P@](C)CC#N)CCC[C@H]1O: 5.9
- CC(=O)N[C@@]1([P@@](C)CC#N)CCC[C@@H]1O: 8.2

C7H8F2O

- O=C1C=CC[C@@H](C(F)F)C1: 0.0
- CCc1ccc(C(F)F)o1: 35.2
- FC[C@@H](F)Cc1ccco1: 61.8
- FCC[C@@H](F)c1ccco1: 65.2
- C=C/C=C(/C(C)=O)C(F)F: 80.3